Conformers (computed, isolated molecules, atoms numbered as in the SMILES, hydrogens last, machine-learned potential, ±0.004 eV)

**C[Si](C)(C)C[C@H]1COC[C@H]([N+](=O)[O-])[C@H]1OC(F)(F)F**

conformer	shape	relative energy (eV)
1	C1-Si2-C5-C6 49°; Si2-C5-C6-C7 73°; C9-C10-N11-O12 -130°; C10-C14-O15-C16 -105°; C14-O15-C16-F17 178°; C5 on C6 equatorial; N11 on C10 axial; O15 on C14 axial	0.000
2	C1-Si2-C5-C6 161°; Si2-C5-C6-C7 77°; C9-C10-N11-O12 -78°; C10-C14-O15-C16 -160°; C14-O15-C16-F17 -69°; C5 on C6 axial; N11 on C10 equatorial; O15 on C14 equatorial	0.026
3	C1-Si2-C5-C6 -86°; Si2-C5-C6-C7 70°; C9-C10-N11-O12 -73°; C10-C14-O15-C16 -147°; C14-O15-C16-F17 -178°; C5 on C6 axial; N11 on C10 equatorial; O15 on C14 equatorial	0.028
4	C1-Si2-C5-C6 -177°; Si2-C5-C6-C7 -30°; C9-C10-N11-O12 -130°; C10-C14-O15-C16 -103°; C14-O15-C16-F17 54°; C5 on C6 equatorial; N11 on C10 axial; O15 on C14 axial	0.102

**C[Si](C)(C)C[C@H]1COC[C@H]([N+](=O)[O-])[C@@H]1OC(F)(F)F**

conformer	shape	relative energy (eV)
1	C1-Si2-C5-C6 159°; Si2-C5-C6-C7 67°; C9-C10-N11-O12 -102°; C10-C14-O15-C16 99°; C14-O15-C16-F17 63°; C5 on C6 equatorial; N11 on C10 axial; O15 on C14 equatorial	0.000
2	C1-Si2-C5-C6 -166°; Si2-C5-C6-C7 138°; C9-C10-N11-O12 -108°; C10-C14-O15-C16 98°; C14-O15-C16-F17 -176°; C5 on C6 equatorial; N11 on C10 axial; O15 on C14 equatorial	0.028
3	C1-Si2-C5-C6 -141°; Si2-C5-C6-C7 151°; C9-C10-N11-O12 70°; C10-C14-O15-C16 91°; C14-O15-C16-F17 -177°; C5 on C6 equatorial; N11 on C10 axial; O15 on C14 equatorial	0.034
4	C1-Si2-C5-C6 83°; Si2-C5-C6-C7 -48°; C9-C10-N11-O12 79°; C10-C14-O15-C16 102°; C14-O15-C16-F17 66°; C5 on C6 equatorial; N11 on C10 axial; O15 on C14 equatorial	0.057
5	C1-Si2-C5-C6 -59°; Si2-C5-C6-C7 -62°; C9-C10-N11-O12 -109°; C10-C14-O15-C16 58°; C14-O15-C16-F17 163°; C5 on C6 equatorial; N11 on C10 axial; O15 on C14 equatorial	0.110

**C[Si](C)(C)C[C@H]1COC[C@@H]([N+](=O)[O-])[C@H]1OC(F)(F)F**

conformer	shape	relative energy (eV)
1	C1-Si2-C5-C6 46°; Si2-C5-C6-C7 154°; C9-C10-N11-O12 -165°; C10-C14-O15-C16 -117°; C14-O15-C16-F17 -62°; C5 on C6 equatorial; N11 on C10 equatorial; O15 on C14 axial	0.000
2	C1-Si2-C5-C6 -83°; Si2-C5-C6-C7 63°; C9-C10-N11-O12 16°; C10-C14-O15-C16 -117°; C14-O15-C16-F17 -59°; C5 on C6 equatorial; N11 on C10 equatorial; O15 on C14 axial	0.012
3	C1-Si2-C5-C6 179°; Si2-C5-C6-C7 81°; C9-C10-N11-O12 16°; C10-C14-O15-C16 -116°; C14-O15-C16-F17 -179°; C5 on C6 equatorial; N11 on C10 equatorial; O15 on C14 axial	0.024
4	C1-Si2-C5-C6 -55°; Si2-C5-C6-C7 -29°; C9-C10-N11-O12 -162°; C10-C14-O15-C16 -115°; C14-O15-C16-F17 55°; C5 on C6 equatorial; N11 on C10 equatorial; O15 on C14 axial	0.125

**C1CC[C@H]2SC[C@H]3CCCN[C@]32CC1**

conformer	shape	relative energy (eV)
1	C6 on C7 axial; C13 on C12 axial; C4 on C12 equatorial	0.000
2	differs in other angles	0.154
3	differs in other angles	0.303